# Calculated dissociation curves (gas phase, molecules kept rigid in the shapes that they have in contact, zero with the same shapes far apart, machine-learned potential, ±0.1 kcal/mol)

## CONC(=O)O and CNC, H···N

distance (Å): interaction energy (kcal/mol)
1.26: -4.4
1.46: -14.1
1.66: -16.2
1.86: -15.1
2.06: -12.9
2.36: -9.5
2.66: -6.8
3.16: -3.8
3.66: -2.2
4.66: -0.8
5.66: -0.3
7.66: -0.1

## ClCC1CC1 and NC=O, Cl···H

2.05: -3.5
2.25: -6.8
2.45: -7.5
2.65: -7.1
2.85: -6.3
3.15: -4.9
3.45: -3.8
3.95: -2.4
4.45: -1.6
5.45: -0.8
6.45: -0.4
8.45: -0.2

## CO[C@@H](O)CN and CC(C)=O, H···O

1.50: -2.7
1.70: -7.0
1.90: -7.9
2.10: -7.4
2.30: -6.4
2.60: -4.9
2.90: -3.6
3.40: -2.2
3.90: -1.4
4.90: -0.6
5.90: -0.3
7.90: -0.1

## [SiH3]OC[C@@H]1CO1 and O=c1cccc[nH]1, O···H

1.47: -5.8
1.67: -11.5
1.87: -12.7
2.07: -12.1
2.27: -10.7
2.57: -8.4
2.87: -6.4
3.37: -4.1
3.87: -2.7
4.87: -1.3
5.87: -0.7
7.87: -0.3

## CC(=O)[C@@H](C)Cl and CBr, C···Br

3.07: -2.7
3.27: -4.7
3.47: -5.2
3.67: -4.9
3.87: -4.3
4.17: -3.4
4.47: -2.6
4.97: -1.6
5.47: -1.0
6.47: -0.5
7.47: -0.3
9.47: -0.1

## OC=O and CF, H···F

1.42: -1.1
1.62: -6.0
1.82: -7.0
2.02: -6.5
2.22: -5.6
2.52: -4.1
2.82: -3.0
3.32: -1.8
3.82: -1.2
4.82: -0.5
5.82: -0.3
7.82: -0.1